Conformers, calculated (gas phase, atoms numbered as in the SMILES, hydrogens last, ±0.4 kJ/mol):

**NC(=O)c1ccnc(N)c1**

conformer: shape | ΔE (kJ/mol)
1: H11-N1-C2-O3 9°; N1-C2-C4-C5 -20°; N7-C8-N9-H15 -156° | 0.0
2: H11-N1-C2-O3 10°; N1-C2-C4-C5 156°; N7-C8-N9-H15 153° | 2.6

**NC(=O)c1ccc2ccc(CO)cc2n1**

1: H16-N1-C2-O3 180°; N1-C2-C4-C5 180°; C9-C10-C11-O12 -56°; C10-C11-O12-H24 -59° | 0.0
2: H16-N1-C2-O3 1°; N1-C2-C4-C5 -180°; C9-C10-C11-O12 -44°; C10-C11-O12-H24 172° | 4.3

**N/N=C/C=C/OC(F)(F)F**

1: H11-N1-N2-C3 -30°; N2-C3-C4-C5 -180°; C4-C5-O6-C7 177°; C5-O6-C7-F8 -61° | 0.0
2: H11-N1-N2-C3 -155°; N2-C3-C4-C5 180°; C4-C5-O6-C7 -2°; C5-O6-C7-F8 -60° | 5.2
3: H11-N1-N2-C3 -153°; N2-C3-C4-C5 8°; C4-C5-O6-C7 174°; C5-O6-C7-F8 -62° | 9.7
4: H11-N1-N2-C3 -27°; N2-C3-C4-C5 20°; C4-C5-O6-C7 2°; C5-O6-C7-F8 179° | 14.7

**N/N=C/C=C\OC(F)(F)F**

1: H11-N1-N2-C3 155°; N2-C3-C4-C5 179°; C4-C5-O6-C7 177°; C5-O6-C7-F8 -179° | 0.0
2: H11-N1-N2-C3 29°; N2-C3-C4-C5 3°; C4-C5-O6-C7 176°; C5-O6-C7-F8 60° | 18.2
3: H11-N1-N2-C3 -155°; N2-C3-C4-C5 180°; C4-C5-O6-C7 -1°; C5-O6-C7-F8 -60° | 21.6

**N/N=C\C=C/OC(F)(F)F**

1: H11-N1-N2-C3 -41°; N2-C3-C4-C5 169°; C4-C5-O6-C7 176°; C5-O6-C7-F8 61° | 0.0
2: H11-N1-N2-C3 -165°; N2-C3-C4-C5 49°; C4-C5-O6-C7 171°; C5-O6-C7-F8 60° | 9.8
3: H11-N1-N2-C3 -154°; N2-C3-C4-C5 -52°; C4-C5-O6-C7 154°; C5-O6-C7-F8 60° | 10.5

**C=C/C=C(/C#N)C(=O)C(F)F**

1: C1-C2-C3-C4 179°; C3-C4-C7-O8 -1°; C4-C7-C9-F10 -59° | 0.0
2: C1-C2-C3-C4 -180°; C3-C4-C7-O8 -17°; C4-C7-C9-F10 -63° | 0.5
3: C1-C2-C3-C4 -45°; C3-C4-C7-O8 -46°; C4-C7-C9-F10 -171° | 26.9
4: C1-C2-C3-C4 46°; C3-C4-C7-O8 -134°; C4-C7-C9-F10 136° | 28.1